**Heats of reaction (computed, isolated molecules, 298.15 K, ±0.03 eV)**

reaction	type	heat of reaction (eV)	Gibbs energy of reaction (eV)
C=CC1CN1CC(=O)O → C#CC1CN1CC(=O)O + hydrogen, [H][H]	reverse of the hydrogenation of the C#C bond to C=C	1.847	1.472
C#CC1CN1CC(=O)OC + water, O → C#CC1CN1CC(=O)O + methanol, CO	reverse of the esterification with methanol	0.209	0.173
C#CC1CN1C + acetic acid, CC(=O)O → C#CC1CN1CC(=O)O + methane, C	reverse of the exchange of groups with methane	-0.073	0.050
C#CC1CN1CC(=O)NC + water, O → C#CC1CN1CC(=O)O + methylamine, CN	reverse of the condensation of the acid with methylamine	0.442	0.431
C#CC1CN1C + carbon dioxide, O=C=O → C#CC1CN1CC(=O)O	reverse of the loss of carbon dioxide	0.322	0.791
acetylene, C#C + CC1CN1CC(=O)O → C#CC1CN1CC(=O)O + methane, C	reverse of the exchange of groups with methane	-0.152	-0.144
C#CC1C(Cl)N1CC(=O)O + hydrogen chloride, Cl → C#CC1CN1CC(=O)O + chlorine, ClCl	reverse of the chlorination of a saturated carbon	1.194	1.182
C#CC1CN1C(Cl)C(=O)O + hydrogen chloride, Cl → C#CC1CN1CC(=O)O + chlorine, ClCl	reverse of the chlorination of a saturated carbon	1.235	1.218
C=CC(C=O)CC(Br)CBr → C=CCC(C=C)C=O + bromine, BrBr	reverse of the addition of bromine to the C=C bond	1.270	0.771
C=CCC(C=C)C=NO + water, O → C=CCC(C=C)C=O + hydroxylamine, NO	reverse of the oxime formation	0.534	0.474
C=CCC(C=O)CC → C=CCC(C=C)C=O + hydrogen, [H][H]	reverse of the hydrogenation of the C=C bond	1.324	0.940
C=CCC(C=C)C(O)OC → C=CCC(C=C)C=O + methanol, CO	reverse of the addition of methanol to the carbonyl group	0.503	-0.093
C=CC(C=O)CCC → C=CCC(C=C)C=O + hydrogen, [H][H]	reverse of the hydrogenation of the C=C bond	1.313	0.950
C=CCC(C=O)C(Br)CBr → C=CCC(C=C)C=O + bromine, BrBr	reverse of the addition of bromine to the C=C bond	1.250	0.738
C=CC(C=O)CC1CC=CCC1 → C=CCC(C=C)C=O + 1,3-butadiene, C=CC=C	reverse of the Diels-Alder reaction with 1,3-butadiene	1.692	1.051
C=CCC(C=O)CCBr → C=CCC(C=C)C=O + hydrogen bromide, Br	reverse of the addition of hydrogen bromide to the C=C bond	0.768	0.272
CCOC1CCNC(Cl)O1 + hydrogen chloride, Cl → CCOC1CCNCO1 + chlorine, ClCl	reverse of the chlorination of a saturated carbon	1.439	1.404
ethane, CC + COC1CCNCO1 → CCOC1CCNCO1 + methane, C	reverse of the exchange of groups with methane	-0.251	-0.218
CCOC1OCNCC1Cl + hydrogen chloride, Cl → CCOC1CCNCO1 + chlorine, ClCl	reverse of the chlorination of a saturated carbon	1.268	1.226
NCC(F)Br + 2 water, O → O=[N+]([O-])CC(F)Br + 3 hydrogen, [H][H]	reverse of the reduction of the nitro group with hydrogen	4.713	4.555
O=[N+]([O-])C=CF + hydrogen bromide, Br → O=[N+]([O-])CC(F)Br	reverse of the loss of hydrogen bromide	-0.777	-0.324
O=[N+]([O-])CC(F)(Cl)Br + hydrogen chloride, Cl → O=[N+]([O-])CC(F)Br + chlorine, ClCl	reverse of the chlorination of a saturated carbon	0.994	0.951
NC(F)C[N+](=O)[O-] + hydrogen bromide, Br → O=[N+]([O-])CC(F)Br + ammonia, N	reverse of the exchange of bromine for amino	0.302	0.271
CC(F)Br + nitromethane, C[N+](=O)[O-] → O=[N+]([O-])CC(F)Br + methane, C	reverse of the exchange of groups with methane	0.042	0.152
O=[N+]([O-])CC(F)Cl + hydrogen bromide, Br → O=[N+]([O-])CC(F)Br + hydrogen chloride, Cl	reverse of the exchange of bromine for chlorine	-0.036	-0.035
CC[N+](=O)[O-] + FCBr → O=[N+]([O-])CC(F)Br + methane, C	reverse of the exchange of groups with methane	-0.131	-0.030
O=[N+]([O-])C(Cl)C(F)Br + hydrogen chloride, Cl → O=[N+]([O-])CC(F)Br + chlorine, ClCl	reverse of the chlorination of a saturated carbon	0.944	0.911
CC(Cl)CN(C)C + hydrogen chloride, Cl → CCCN(C)C + chlorine, ClCl	reverse of the chlorination of a saturated carbon	1.370	1.344
ethane, CC + CCN(C)C → CCCN(C)C + methane, C	reverse of the exchange of groups with methane	-0.115	-0.080
propane, CCC + trimethylamine, CN(C)C → CCCN(C)C + methane, C	reverse of the exchange of groups with methane	-0.150	-0.116
CN(C)CCCCl + hydrogen chloride, Cl → CCCN(C)C + chlorine, ClCl	reverse of the chlorination of a saturated carbon	1.282	1.257
[N-]=[N+]=NC1CCC(Cl)CC1 + hydrogen chloride, Cl → [N-]=[N+]=NC1CCCCC1 + chlorine, ClCl	reverse of the chlorination of a saturated carbon	1.367	1.337
[N-]=[N+]=NC1CCCC(Cl)C1 + hydrogen chloride, Cl → [N-]=[N+]=NC1CCCCC1 + chlorine, ClCl	reverse of the chlorination of a saturated carbon	1.352	1.326
c1cn(C2CCCCC2)nn1 → [N-]=[N+]=NC1CCCCC1 + acetylene, C#C	reverse of the addition of acetylene to the azide	2.853	2.303
aminocyclohexane, NC1CCCCC1 + nitrogen, N#N → [N-]=[N+]=NC1CCCCC1 + hydrogen, [H][H]	reverse of the reduction of the azide with hydrogen	3.277	3.351
OC(Cl)N1CCN(S)CC1 + hydrogen chloride, Cl → OCN1CCN(S)CC1 + chlorine, ClCl	reverse of the chlorination of a saturated carbon	1.461	1.455
OCN1CCN(S)CC1Cl + hydrogen chloride, Cl → OCN1CCN(S)CC1 + chlorine, ClCl	reverse of the chlorination of a saturated carbon	1.456	1.415
O=CN1CCN(S)CC1 + hydrogen, [H][H] → OCN1CCN(S)CC1	reverse of the loss of hydrogen from the alcohol	-0.087	0.292